Computed proton affinities of CS(=O)(=O)C1CCC(CN)C1 (isolated molecules, 298.15 K, ±0.5 kcal/mol)

ion formed	atom	proton affinity (kcal/mol)
CS(=O)(=O)C1CCC(C[NH3+])C1	N	232.2
CS(=O)(=[OH+])C1CCC(CN)C1	O	203.0